Calculated conformers (isolated molecules, atoms numbered as in the SMILES, hydrogens last, ±0.1 kcal/mol):

CC(C)[C@H]1CC[C@@H]2NCCC[C@]2(C)S1:

conformer: shape | relative energy (kcal/mol)
1: C1-C2-C4-C5 172°; C2 on C4 equatorial; N8 on C7 equatorial; C11 on C12 axial; C13 on C12 equatorial; C6 on C7 axial; C13 on C12 axial; S14 on C12 equatorial | 0.00
2: C1-C2-C4-C5 -52°; C2 on C4 equatorial; N8 on C7 equatorial; C11 on C12 axial; C13 on C12 equatorial; C6 on C7 axial; C13 on C12 axial; S14 on C12 equatorial | 0.08
3: C1-C2-C4-C5 66°; C2 on C4 axial; N8 on C7 axial; C11 on C12 equatorial; C13 on C12 axial; C6 on C7 equatorial; C13 on C12 equatorial; S14 on C12 axial | 0.39
4: C1-C2-C4-C5 167°; C2 on C4 axial; N8 on C7 axial; C11 on C12 equatorial; C13 on C12 axial; C6 on C7 equatorial; C13 on C12 equatorial; S14 on C12 axial | 3.49
5: C1-C2-C4-C5 -57°; C2 on C4 axial; N8 on C7 axial; C11 on C12 equatorial; C13 on C12 axial; C6 on C7 equatorial; C13 on C12 equatorial; S14 on C12 axial | 4.34

CC(C)[C@H]1CC[C@@H]2NCCC[C@@]2(C)S1:

1: C1-C2-C4-C5 170°; C2 on C4 equatorial; N8 on C7 equatorial; C11 on C12 equatorial; C13 on C12 axial; C6 on C7 equatorial; C13 on C12 axial; S14 on C12 equatorial | 0.00
2: C1-C2-C4-C5 178°; C2 on C4 equatorial; N8 on C7 equatorial; C11 on C12 equatorial; C13 on C12 axial; C6 on C7 equatorial; C13 on C12 axial; S14 on C12 equatorial | 0.02
3: C1-C2-C4-C5 -55°; C2 on C4 equatorial; N8 on C7 equatorial; C11 on C12 equatorial; C13 on C12 axial; C6 on C7 equatorial; C13 on C12 axial; S14 on C12 equatorial | 0.13
4: C1-C2-C4-C5 52° | 5.86

CC(C)[C@H]1CC[C@H]2O[C@@H]3CCCCC[C@@H]3[C@H]2S[C@@H]1NO:

1: C1-C2-C4-C5 -74°; S17-C18-N19-O20 158°; C18-N19-O20-H49 126° | 0.00
2: C1-C2-C4-C5 -59°; S17-C18-N19-O20 -61°; C18-N19-O20-H49 -124° | 1.35
3: C1-C2-C4-C5 61°; S17-C18-N19-O20 48°; C18-N19-O20-H49 121° | 1.60
4: C1-C2-C4-C5 153°; S17-C18-N19-O20 -61°; C18-N19-O20-H49 -116° | 2.20
5: C1-C2-C4-C5 -87°; S17-C18-N19-O20 60°; C18-N19-O20-H49 -48° | 2.26

CC(C)[C@H]1CC[C@H]2S[C@H](Cl)C[C@@H]2[C@@H]1C(F)(F)F:

1: C1-C2-C4-C5 176°; C12-C13-C14-F15 -54°; C2 on C4 axial; S8 on C7 equatorial; C11 on C12 equatorial; C14 on C13 axial | 0.00
2: C1-C2-C4-C5 -78°; C12-C13-C14-F15 179°; C2 on C4 axial; S8 on C7 equatorial; C11 on C12 equatorial; C14 on C13 axial | 2.32
3: C1-C2-C4-C5 70°; C12-C13-C14-F15 61°; C2 on C4 axial; S8 on C7 equatorial; C11 on C12 equatorial; C14 on C13 axial | 2.81
4: C1-C2-C4-C5 -50°; C12-C13-C14-F15 68° | 3.10
5: C1-C2-C4-C5 -70°; C12-C13-C14-F15 176° | 4.21